Tautomeric equilibria (computed, isolated molecules, 298.15 K, machine-learned potential, ±0.018 eV)

tautomer A	tautomer B	ΔH (A to B) (eV)	ΔG (A to B) (eV)
C=C1C=CC(C=O)N=C1	Cc1ccc(C=O)nc1	-1.370	-1.385
C=c1ccc(=CO)nc1	Cc1ccc(C=O)nc1	-0.970	-1.023
Cc1ccc(=S)[nH]c1	Cc1ccc(S)nc1	-0.067	-0.099
FC1=NCC(=S)C=C1	Fc1ccc(S)cn1	-0.969	-0.980
N#Cc1ccc(=N)[nH]c1	N#Cc1ccc(N)nc1	-0.599	-0.601